# Calculated conformers (isolated molecules, atoms numbered as in the SMILES, hydrogens last, ±0.004 eV)

## Cc1ccc(C(=S)Cc2ccccc2)cc1

conformer: shape, energy above the lowest (eV)
1: C4-C5-C6-S7 7°; C5-C6-C8-C9 68°; C6-C8-C9-C10 -137°, 0.000
2: C4-C5-C6-S7 13°; C5-C6-C8-C9 67°; C6-C8-C9-C10 -128°, 0.002
3: C4-C5-C6-S7 161°; C5-C6-C8-C9 -70°; C6-C8-C9-C10 117°, 0.010
4: C4-C5-C6-S7 156°; C5-C6-C8-C9 -70°; C6-C8-C9-C10 111°, 0.014
5: C4-C5-C6-S7 -25°; C5-C6-C8-C9 -72°; C6-C8-C9-C10 -70°, 0.017

## C=C[C@@H]1O[C@H]1S

1: C1-C2-C3-O4 1°; O4-C5-S6-H12 49°, 0.000
2: C1-C2-C3-O4 -142°; O4-C5-S6-H12 172°, 0.030
3: C1-C2-C3-O4 3°; O4-C5-S6-H12 175°, 0.042

## C[Si](C)(C)C[P@@H]O

1: C1-Si2-C5-P6 -161°; Si2-C5-P6-O7 -37°; C5-P6-O7-H20 -136°, 0.000
2: C1-Si2-C5-P6 175°; Si2-C5-P6-O7 -167°; C5-P6-O7-H20 -136°, 0.005
3: C1-Si2-C5-P6 63°; Si2-C5-P6-O7 -171°; C5-P6-O7-H20 48°, 0.030
4: C1-Si2-C5-P6 63°; Si2-C5-P6-O7 81°; C5-P6-O7-H20 -136°, 0.044

## Clc1c[nH]c(Cc2ccc3c(c2)CCCC3)c1

1: N4-C5-C6-C7 40°; C5-C6-C7-C8 67°, 0.000
2: N4-C5-C6-C7 -35°; C5-C6-C7-C8 105°, 0.000
3: N4-C5-C6-C7 -33°; C5-C6-C7-C8 99°, 0.001
4: N4-C5-C6-C7 39°; C5-C6-C7-C8 -110°, 0.001
5: N4-C5-C6-C7 -50°; C5-C6-C7-C8 -47°, 0.006

## CC(C)[C@@H]1CS[C@@H](C=O)[C@H]1S(C)(=O)=O

1: C1-C2-C4-C5 68°; S6-C7-C8-O9 -118°; C7-C10-S11-C12 -47°, 0.000
2: C1-C2-C4-C5 -59°; S6-C7-C8-O9 102°; C7-C10-S11-C12 95°, 0.026
3: C1-C2-C4-C5 -164°; S6-C7-C8-O9 94°; C7-C10-S11-C12 103°, 0.073
4: C1-C2-C4-C5 -66°; S6-C7-C8-O9 92°; C7-C10-S11-C12 105°, 0.087
5: C1-C2-C4-C5 59°; S6-C7-C8-O9 6°; C7-C10-S11-C12 57°, 0.127

## CC(C)[C@@H]1CS[C@H](C=O)[C@H]1S(C)(=O)=O

1: C1-C2-C4-C5 -56°; S6-C7-C8-O9 -106°; C7-C10-S11-C12 61°, 0.000
2: C1-C2-C4-C5 69°; S6-C7-C8-O9 -122°; C7-C10-S11-C12 -55°, 0.040
3: C1-C2-C4-C5 -56°; S6-C7-C8-O9 -127°; C7-C10-S11-C12 -161°, 0.064
4: C1-C2-C4-C5 -179°; S6-C7-C8-O9 -109°; C7-C10-S11-C12 -78°, 0.073
5: C1-C2-C4-C5 -180°; S6-C7-C8-O9 -108°; C7-C10-S11-C12 -167°, 0.093